Reaction energies (calculated, gas phase, 298.15 K, ±0.03 eV)

reaction                                                                                 reaction enthalpy (eV)  Gibbs energy of reaction (eV)
CC(=O)CC(C)=S + chlorine (ClCl) ⇌ CC(=S)CC(=O)CCl + hydrogen chloride (Cl)               -1.050                  -1.025
CC(=O)CC(C)=S + methylamine (CN) ⇌ CN=C(C)CC(C)=S + water (O)                            -0.034                  0.007
ON=Cn1nnnc1O + hydrogen ([H][H]) ⇌ ONCn1nnnc1O                                           -0.807                  -0.458
C=CC=CC(=O)CN + hydrogen cyanide (C#N) ⇌ C=CC=CC(O)(C#N)CN                               -0.465                  0.060
C=CC=CC(=O)CN + water (O) ⇌ C=CC=CC(O)(O)CN                                              -0.264                  0.279
CC(C)(N)n1cncn1 + nitric acid (O[N+](=O)[O-]) ⇌ CC(C)(N)n1ncnc1[N+](=O)[O-] + water (O)  -0.841                  -0.747
CC(C)(N)n1cncn1 + methane (C) ⇌ ethane (CC) + CC(N)n1cncn1                               0.236                   0.183
NCC(=O)NCCF + chlorine (ClCl) ⇌ NC(Cl)C(=O)NCCF + hydrogen chloride (Cl)                 -1.358                  -1.323
NCC(=O)NCCF + methane (C) ⇌ CC(=O)NCCF + methylamine (CN)                                0.264                   0.147
Fc1ccnc(S)c1 + nitric acid (O[N+](=O)[O-]) ⇌ O=[N+]([O-])c1c(F)ccnc1S + water (O)        -0.782                  -0.740
Fc1ccnc(S)c1 + nitric acid (O[N+](=O)[O-]) ⇌ O=[N+]([O-])c1cc(F)cc(S)n1 + water (O)      -1.167                  -1.108
CCNC(=O)CON=O + chlorine (ClCl) ⇌ CCNC(=O)C(Cl)ON=O + hydrogen chloride (Cl)             -1.161                  -1.149
CCNC(=O)CON=O + water (O) ⇌ CCNC(=O)CO + O=NO                                            0.159                   0.103
CCCC#CC1CC1 + chlorine (ClCl) ⇌ ClCCCC#CC1CC1 + hydrogen chloride (Cl)                   -1.275                  -1.235
CCCC#CC1CC1 + methane (C) ⇌ C#CCCC + methylcyclopropane (CC1CC1)                         0.282                   0.224
CSCCCO[N+](=O)[O-] + water (O) ⇌ CSCCCO + nitric acid (O[N+](=O)[O-])                    0.224                   0.185
CSCCCO[N+](=O)[O-] + hydrogen peroxide (OO) ⇌ CS(=O)CCCO[N+](=O)[O-] + water (O)         -2.277                  -2.204
CCc1cc(S)n[nH]1 + nitric acid (O[N+](=O)[O-]) ⇌ CCc1[nH]nc(S)c1[N+](=O)[O-] + water (O)  -1.300                  -1.195
CCc1cc(S)n[nH]1 + chlorine (ClCl) ⇌ CCc1[nH]nc(S)c1Cl + hydrogen chloride (Cl)           -1.180                  -1.162
C=COC(C=C)C(N)=O + water (O) ⇌ C=COC(C=C)C(=O)O + ammonia (N)                            0.203                   0.211
C=COC(C=C)C(N)=O + hydrogen chloride (Cl) ⇌ C=COC(C(N)=O)C(C)Cl                          -0.738                  -0.294
N#Cc1cc(N)on1 + water (O) ⇌ NC(=O)c1cc(N)on1                                             -1.023                  -0.547
N#Cc1cc(N)on1 + chlorine (ClCl) ⇌ N#Cc1noc(N)c1Cl + hydrogen chloride (Cl)               -1.034                  -1.019